## Bond dissociation enthalpy by substituent (computed, isolated molecules, 298.15 K, machine-learned potential, ±0.5 kcal/mol)

substituent	molecule	product	bond dissociation enthalpy (kcal/mol)
oxiranyl	S=C(NC1CC1)NC1CO1	S=[C]NC1CO1 + [NH]C1CC1	87.3
2-oxopropyl	CC(=O)CNC(=S)NC1CC1	CC(=O)CN[C]=S + [NH]C1CC1	88.1
4-(trifluoromethyl)phenyl	FC(F)(F)c1ccc(NC(=S)NC2CC2)cc1	FC(F)(F)c1ccc(N[C]=S)cc1 + [NH]C1CC1	84.4
H	NC(=S)NC1CC1	N[C]=S + [NH]C1CC1	87.7
nitro	O=[N+]([O-])NC(=S)NC1CC1	O=[N+]([O-])N[C]=S + [NH]C1CC1	90.5
trifluoromethyl	FC(F)(F)NC(=S)NC1CC1	FC(F)(F)N[C]=S + [NH]C1CC1	88.4

substituent	molecule	product	bond dissociation enthalpy (kcal/mol)
vinyl	C=CC(C)(C)CC(C)(C)C	C=C[C](C)C + [CH2]C(C)(C)C	67.6
fluoro	CC(C)(C)CC(C)(C)F	[CH2]C(C)(C)C + C[C](C)F	86.0
methylsulfonyl	CC(C)(C)CC(C)(C)S(C)(=O)=O	[CH2]C(C)(C)C + C[C](C)S(C)(=O)=O	81.4
cyclopropyl	CC(C)(C)CC(C)(C)C1CC1	[CH2]C(C)(C)C + C[C](C)C1CC1	78.9
phenyl	CC(C)(C)CC(C)(C)c1ccccc1	[CH2]C(C)(C)C + C[C](C)c1ccccc1	70.9
acetoxy	CC(=O)OC(C)(C)CC(C)(C)C	C[C](C)OC(C)=O + [CH2]C(C)(C)C	84.1
methylthio	CSC(C)(C)CC(C)(C)C	CS[C](C)C + [CH2]C(C)(C)C	76.6
cyano	CC(C)(C)CC(C)(C)C#N	[CH2]C(C)(C)C + C[C](C)C#N	75.4
H	CC(C)CC(C)(C)C	C[CH]C + [CH2]C(C)(C)C	85.1
methoxycarbonyl	COC(=O)C(C)(C)CC(C)(C)C	COC(=O)[C](C)C + [CH2]C(C)(C)C	76.2
acetyl	CC(=O)C(C)(C)CC(C)(C)C	C[C](C)C(C)=O + [CH2]C(C)(C)C	73.1
hydroxy	CC(C)(C)CC(C)(C)O	[CH2]C(C)(C)C + C[C](C)O	80.9